# Bond strengths (computed, gas phase, 298.15 K, ±0.5 kcal/mol)

## OCc1ccc(C2CC2)s1

bond	radicals formed	bond dissociation enthalpy (kcal/mol)
C-O	[OH] + [CH2]c1ccc(C2CC2)s1	78.4
C-H	O[CH]c1ccc(C2CC2)s1 + [H]	82.7
C-H	OCc1ccc([C]2CC2)s1 + [H]	94.6
C-C	[CH2]O + [c]1ccc(C2CC2)s1	103.9
O-H	[O]Cc1ccc(C2CC2)s1 + [H]	106.3
C-H	OCc1ccc(C2[CH]C2)s1 + [H]	108.4
C-H	OCc1[c]cc(C2CC2)s1 + [H]	115.1
C-H	OCc1c[c]c(C2CC2)s1 + [H]	115.2
C-C	OCc1cc[c]s1 + [CH]1CC1	117.0

## Cc1cn[nH]c1N

bond	radicals formed	bond dissociation enthalpy (kcal/mol)
N-H	Cc1cn[nH]c1[NH] + [H]	82.1
N-H	CC1=C(N)[N]N=C1 + [H]	89.7
C-H	[CH2]c1cn[nH]c1N + [H]	90.0
C-N	Cc1[c][nH]nc1 + [NH2]	108.6
C-C	[CH3] + Nc1[c]cn[nH]1	110.4
C-H	Cc1[c]n[nH]c1N + [H]	116.1

## COC(=O)c1cc(O)nc(F)n1

bond	radicals formed	bond dissociation enthalpy (kcal/mol)
C-O	[CH3] + [O]C(=O)c1cc(O)nc(F)n1	89.4
C-H	[CH2]OC(=O)c1cc(O)nc(F)n1 + [H]	99.5
C-C	CO[C]=O + Oc1c[c]nc(F)n1	100.4
C-O	C[O] + O=[C]c1cc(O)nc(F)n1	101.7
O-H	COC(=O)c1cc([O])nc(F)n1 + [H]	105.0
C-O	COC(=O)c1c[c]nc(F)n1 + [OH]	117.9
C-H	COC(=O)c1[c]c(O)nc(F)n1 + [H]	119.5
C-F	COC(=O)c1cc(O)n[c]n1 + [F]	129.5